Computed enthalpies of isomers (gas phase, 298.15 K, ±0.3 kcal/mol)

**C11H21OP**

isomer,enthalpy above the lowest of these (kcal/mol)
C=C(CO/C=C/C(C)(C)C)P(C)C,0.0
C=C(CO/C=C\C(C)(C)C)P(C)C,1.5

**C11H14N2O4S**

isomer,enthalpy above the lowest of these (kcal/mol)
COC(=O)[C@@]1([C@@H](O)c2cccnn2)OCCCS1,0.0
COC(=O)[C@@]1([C@H](O)c2cccnn2)OCCCS1,0.3